**Computed enthalpies of homolysis (gas phase, 298.15 K, ±0.6 kcal/mol)**

CS(=O)(=O)CC(=O)c1cccc(O)c1:

bond	radicals formed	enthalpy of homolysis (kcal/mol)
C-S	C[S](=O)=O + [CH2]C(=O)c1cccc(O)c1	64.7
C-S	[CH3] (methyl radical) + O=C(C[S](=O)=O)c1cccc(O)c1	74.1
C-C	[CH2]S(C)(=O)=O + O=[C]c1cccc(O)c1	85.8
O-H	CS(=O)(=O)CC(=O)c1cccc([O])c1 + [H] (hydrogen atom)	89.8
C-H	CS(=O)(=O)[CH]C(=O)c1cccc(O)c1 + [H] (hydrogen atom)	99.2
C-C	CS(=O)(=O)C[C]=O + Oc1c[c]ccc1	101.1
C-H	[CH2]S(=O)(=O)CC(=O)c1cccc(O)c1 + [H] (hydrogen atom)	104.6
C-O	CS(=O)(=O)CC(=O)c1c[c]ccc1 + [OH] (hydroxyl radical)	112.0
C-H	CS(=O)(=O)CC(=O)c1[c]ccc(O)c1 + [H] (hydrogen atom)	113.1
C-H	CS(=O)(=O)CC(=O)c1c[c]cc(O)c1 + [H] (hydrogen atom)	113.1
C-H	CS(=O)(=O)CC(=O)c1[c]c(O)ccc1 + [H] (hydrogen atom)	113.2
C-H	CS(=O)(=O)CC(=O)c1cc[c]c(O)c1 + [H] (hydrogen atom)	114.0

CS(=O)(=O)CC(=O)c1cccc(S)c1:

bond	radicals formed	enthalpy of homolysis (kcal/mol)
C-S	C[S](=O)=O + [CH2]C(=O)c1cccc(S)c1	64.7
C-S	[CH3] (methyl radical) + O=C(C[S](=O)=O)c1cccc(S)c1	74.2
S-H	CS(=O)(=O)CC(=O)c1cccc([S])c1 + [H] (hydrogen atom)	81.6
C-C	[CH2]S(C)(=O)=O + O=[C]c1cccc(S)c1	85.7
C-S	CS(=O)(=O)CC(=O)c1c[c]ccc1 + [SH] (sulfanyl radical)	87.8
C-H	CS(=O)(=O)[CH]C(=O)c1cccc(S)c1 + [H] (hydrogen atom)	98.8
C-C	CS(=O)(=O)C[C]=O + Sc1c[c]ccc1	100.6
C-H	[CH2]S(=O)(=O)CC(=O)c1cccc(S)c1 + [H] (hydrogen atom)	104.6
C-H	CS(=O)(=O)CC(=O)c1[c]c(S)ccc1 + [H] (hydrogen atom)	112.4
C-H	CS(=O)(=O)CC(=O)c1[c]ccc(S)c1 + [H] (hydrogen atom)	112.9
C-H	CS(=O)(=O)CC(=O)c1c[c]cc(S)c1 + [H] (hydrogen atom)	113.0
C-H	CS(=O)(=O)CC(=O)c1cc[c]c(S)c1 + [H] (hydrogen atom)	113.6